A distorted molecule, computed positions (Å) and forces (kcal/mol/Å, ±0.2). Atoms in the order of the SMILES, hydrogens last

**CSCO/C=C/c1ccc(F)cc1**

Energy above the relaxed shape: 234.0 kcal/mol

atom x y z Fx Fy Fz
C1 -3.691 2.397 -0.561 -37.6 195.3 83.3
S2 -3.016 1.027 -1.104 -6.7 -97.4 -20.8
C3 -1.645 1.724 -1.780 79.7 -15.3 -145.1
O4 -0.639 2.160 -0.989 59.6 -37.7 52.6
C5 0.242 1.111 -0.434 -21.2 464.1 -22.8
C6 0.185 -0.026 -0.368 -145.0 -390.4 -86.9
C7 1.170 -0.843 0.201 -78.2 -97.5 23.2
C8 2.393 -0.398 0.487 32.1 -295.7 100.8
C9 3.276 -1.574 1.291 51.5 278.9 -91.7
C10 2.600 -2.603 1.634 432.5 17.0 130.4
F11 3.519 -3.465 2.394 -23.4 4.9 -12.9
C12 1.525 -2.989 1.517 -473.3 -58.0 -154.8
C13 0.611 -2.135 0.613 71.7 -24.6 63.1
H14 -3.917 3.350 -1.262 12.7 -57.6 17.5
H15 -4.620 2.259 -0.022 -8.0 -11.5 -4.1
H16 -3.087 3.009 0.327 -20.9 -40.3 -47.3
H17 -1.782 2.616 -2.489 -16.1 -27.7 23.8
H18 -1.136 0.881 -2.621 -36.2 43.2 51.2
H19 0.961 1.635 0.105 27.9 29.8 12.0
H20 -0.838 -0.478 -1.004 72.4 12.3 47.6
H21 2.606 0.492 0.367 69.5 189.7 -29.5
H22 4.313 -1.049 1.547 -53.2 -54.7 -4.6
H23 1.196 -3.956 1.541 -15.2 -50.7 26.0
H24 -0.425 -2.549 0.523 25.6 23.7 -10.9